Computed enthalpies of homolysis (gas phase, 298.15 K, ±1.8 kJ/mol):

**CSCNCC=O**

{"bond": "C-S", "radicals_formed": "methyl radical ([CH3]) + O=CCNC[S]", "enthalpy_of_homolysis_kj_per_mol": 310.8}
{"bond": "C-S", "radicals_formed": "C[S] + [CH2]NCC=O", "enthalpy_of_homolysis_kj_per_mol": 282.9}
{"bond": "C-N", "radicals_formed": "[CH2]SC + [NH]CC=O", "enthalpy_of_homolysis_kj_per_mol": 324.9}
{"bond": "C-N", "radicals_formed": "CSC[NH] + [CH2]C=O", "enthalpy_of_homolysis_kj_per_mol": 323.6}
{"bond": "C-C", "radicals_formed": "[CH2]NCSC + formyl radical ([CH]=O)", "enthalpy_of_homolysis_kj_per_mol": 324.9}
{"bond": "C-H", "radicals_formed": "[CH2]SCNCC=O + hydrogen atom ([H])", "enthalpy_of_homolysis_kj_per_mol": 393.5}
{"bond": "C-H", "radicals_formed": "CS[CH]NCC=O + hydrogen atom ([H])", "enthalpy_of_homolysis_kj_per_mol": 379.5}
{"bond": "N-H", "radicals_formed": "CSC[N]CC=O + hydrogen atom ([H])", "enthalpy_of_homolysis_kj_per_mol": 407.0}
{"bond": "C-H", "radicals_formed": "CSCN[CH]C=O + hydrogen atom ([H])", "enthalpy_of_homolysis_kj_per_mol": 316.1}
{"bond": "C-H", "radicals_formed": "CSCNC[C]=O + hydrogen atom ([H])", "enthalpy_of_homolysis_kj_per_mol": 373.9}

**CSCNCN**

{"bond": "C-S", "radicals_formed": "methyl radical ([CH3]) + NCNC[S]", "enthalpy_of_homolysis_kj_per_mol": 309.7}
{"bond": "C-S", "radicals_formed": "C[S] + [CH2]NCN", "enthalpy_of_homolysis_kj_per_mol": 282.7}
{"bond": "C-N", "radicals_formed": "[CH2]SC + [NH]CN", "enthalpy_of_homolysis_kj_per_mol": 319.6}
{"bond": "C-N", "radicals_formed": "CSC[NH] + [CH2]N", "enthalpy_of_homolysis_kj_per_mol": 332.7}
{"bond": "C-N", "radicals_formed": "[CH2]NCSC + amino radical ([NH2])", "enthalpy_of_homolysis_kj_per_mol": 344.3}
{"bond": "C-H", "radicals_formed": "[CH2]SCNCN + hydrogen atom ([H])", "enthalpy_of_homolysis_kj_per_mol": 395.9}
{"bond": "C-H", "radicals_formed": "CS[CH]NCN + hydrogen atom ([H])", "enthalpy_of_homolysis_kj_per_mol": 373.3}
{"bond": "N-H", "radicals_formed": "CSC[N]CN + hydrogen atom ([H])", "enthalpy_of_homolysis_kj_per_mol": 399.1}
{"bond": "C-H", "radicals_formed": "CSCN[CH]N + hydrogen atom ([H])", "enthalpy_of_homolysis_kj_per_mol": 389.6}
{"bond": "N-H", "radicals_formed": "CSCNC[NH] + hydrogen atom ([H])", "enthalpy_of_homolysis_kj_per_mol": 421.9}